Computed conformers of COCCSSCOc1ccccc1 (isolated molecules, atoms numbered as in the SMILES, hydrogens last, ±0.004 eV)

conformer: shape, relative energy (eV)
1: C1-O2-C3-C4 175°; O2-C3-C4-S5 -66°; C3-C4-S5-S6 -54°; C4-S5-S6-C7 -79°; S5-S6-C7-O8 67°, 0.000
2: C1-O2-C3-C4 -173°; O2-C3-C4-S5 63°; C3-C4-S5-S6 72°; C4-S5-S6-C7 -97°; S5-S6-C7-O8 87°, 0.005
3: C1-O2-C3-C4 -176°; O2-C3-C4-S5 61°; C3-C4-S5-S6 73°; C4-S5-S6-C7 -94°; S5-S6-C7-O8 93°, 0.050
4: C1-O2-C3-C4 177°; O2-C3-C4-S5 175°; C3-C4-S5-S6 -111°; C4-S5-S6-C7 77°; S5-S6-C7-O8 -73°, 0.058
5: C1-O2-C3-C4 -174°; O2-C3-C4-S5 69°; C3-C4-S5-S6 69°; C4-S5-S6-C7 85°; S5-S6-C7-O8 -73°, 0.076